# Isomers (computed, isolated molecules, 298.15 K)

## C11H16N3O2P (±3 kJ/mol)

isomer	relative enthalpy (kJ/mol)
CC(=O)N(c1ccc(N)c2c1NCO2)P(C)C	0.0
CP(C)/C(=N/O)N(N)c1ccc2c(c1)OCC2	321.0

## C10H21NOSi (±2 kJ/mol)

isomer	relative enthalpy (kJ/mol)
C[Si](C)(C)CN(C=O)CC1CCC1	58.6
CO/C(CC1CC1)=N/C[Si](C)(C)C	131.7
C=CCC/N=C(\C[Si](C)(C)C)OC	86.4
C[Si](C)(C)CC(=O)NCC1CCC1	0.0
CN(C)[C@@H]1CC[C@H]([Si](C)(C)C)C1=O	26.5
CO/C(C[Si](C)(C)C)=N/CC1CC1	112.8
C[Si](C)(C)CNC(=O)CC1CCC1	22.3
C[Si](C)(C)CC(=N)OCC1CCC1	68.8

## C17H28N2O2S (±1.3 kJ/mol)

isomer	relative enthalpy (kJ/mol)
CC(=O)NC1CCN(/C=C/[C@@H]2CC[C@H]3CSCC[C@@H]3O2)CC1	9.0
CC(=O)NC1CCN(/C=C/[C@@H]2CC[C@H]3CSCC[C@H]3O2)CC1	19.2
CC(=O)NC1CCN(/C=C/[C@@H]2CC[C@@H]3CSCC[C@@H]3O2)CC1	5.0
CC(=O)NC1CCN(/C=C\[C@@H]2CC[C@@H]3CSCC[C@H]3O2)CC1	0.0

## C13H14ClNO2 (±1.1 kJ/mol)

isomer	relative enthalpy (kJ/mol)
C=C[C@@H](Cl)C[C@H](C=C)c1ccc([N+](=O)[O-])cc1	2.6
C=C[C@@H](Cl)C[C@@H](C=C)c1ccc([N+](=O)[O-])cc1	0.0

## C15H10F3N3O2 (±1.4 kJ/mol)

isomer	relative enthalpy (kJ/mol)
N#CO/N=C\c1ccc(C(=O)Cc2ccc[nH]2)c(C(F)(F)F)c1	12.2
N#CO/N=C/c1ccc(C(=O)Cc2ccc[nH]2)c(C(F)(F)F)c1	0.0

## C10H13NOS2 (±1 kJ/mol)

isomer	relative enthalpy (kJ/mol)
C=C[C@@H](N/C=C\[S@](C)=O)c1cccs1	0.0
C=C[C@@H](N/C=C/[S@@](C)=O)c1cccs1	7.3
C=C[C@@H](N/C=C\[S@@](C)=O)c1cccs1	1.1
C=C[C@@H](N/C=C/[S@](C)=O)c1cccs1	4.8

## C4H8BrNO2 (±0.8 kJ/mol)

isomer	relative enthalpy (kJ/mol)
OCCC/C(Br)=N/O	0.0
OCCC/C(Br)=N\O	6.4

## C11H12O2 (±2 kJ/mol)

isomer	relative enthalpy (kJ/mol)
C=C(C)c1ccc(OC(C)=O)cc1	35.5
C=C(C)c1ccc(C(=O)OC)cc1	31.8
O=C(CC1CC1)c1cccc(O)c1	102.7
C/C(=C\Cc1ccccc1)C(=O)O	0.0
C=CCCc1cccc(C(=O)O)c1	7.0